Conformers (computed, isolated molecules, atoms numbered as in the SMILES, hydrogens last, ±0.1 kcal/mol)

**O[C@H](CCl)c1ccc(F)cc1**

| conformer | shape | relative energy (kcal/mol) |
| --- | --- | --- |
| 1 | H12-O1-C2-C3 -54°; O1-C2-C3-Cl4 60°; O1-C2-C5-C6 28° | 0.00 |
| 2 | H12-O1-C2-C3 172°; O1-C2-C3-Cl4 173°; O1-C2-C5-C6 43° | 1.53 |
| 3 | H12-O1-C2-C3 48°; O1-C2-C3-Cl4 -59°; O1-C2-C5-C6 14° | 1.58 |
| 4 | H12-O1-C2-C3 -177°; O1-C2-C3-Cl4 66°; O1-C2-C5-C6 -145° | 2.09 |
| 5 | H12-O1-C2-C3 -66°; O1-C2-C3-Cl4 174°; O1-C2-C5-C6 -145° | 2.78 |

**P/C=C/C1CC1**

| conformer | shape | relative energy (kcal/mol) |
| --- | --- | --- |
| 1 | H7-P1-C2-C3 -132°; C2-C3-C4-C5 -85° | 0.00 |
| 2 | H7-P1-C2-C3 -17°; C2-C3-C4-C5 -91° | 0.94 |
| 3 | H7-P1-C2-C3 107°; C2-C3-C4-C5 -12° | 1.36 |

**NCCOC(=O)c1cccc([N+](=O)[O-])c1**

| conformer | shape | relative energy (kcal/mol) |
| --- | --- | --- |
| 1 | H16-N1-C2-C3 -176°; N1-C2-C3-O4 -65°; C2-C3-O4-C5 -179°; C3-O4-C5-O6 1°; O4-C5-C7-C8 -180° | 0.00 |
| 2 | H16-N1-C2-C3 -58°; N1-C2-C3-O4 63°; C2-C3-O4-C5 -177°; C3-O4-C5-O6 0°; O4-C5-C7-C8 -179° | 0.34 |
| 3 | H16-N1-C2-C3 -58°; N1-C2-C3-O4 59°; C2-C3-O4-C5 85°; C3-O4-C5-O6 1°; O4-C5-C7-C8 178° | 0.58 |
| 4 | H16-N1-C2-C3 -178°; N1-C2-C3-O4 -63°; C2-C3-O4-C5 -84°; C3-O4-C5-O6 0°; O4-C5-C7-C8 4° | 0.71 |
| 5 | H16-N1-C2-C3 -56°; N1-C2-C3-O4 62°; C2-C3-O4-C5 -177°; C3-O4-C5-O6 0°; O4-C5-C7-C8 3° | 0.76 |

**NCc1cocc1-c1ccccc1**

| conformer | shape | relative energy (kcal/mol) |
| --- | --- | --- |
| 1 | H14-N1-C2-C3 59°; N1-C2-C3-C4 -99°; C6-C7-C8-C9 -35° | 0.00 |
| 2 | H14-N1-C2-C3 -63°; N1-C2-C3-C4 -118°; C6-C7-C8-C9 -137° | 0.22 |
| 3 | H14-N1-C2-C3 174°; N1-C2-C3-C4 -13°; C6-C7-C8-C9 -48° | 1.47 |
| 4 | H14-N1-C2-C3 56°; N1-C2-C3-C4 -87°; C6-C7-C8-C9 -42° | 1.74 |
| 5 | H14-N1-C2-C3 63°; N1-C2-C3-C4 -113°; C6-C7-C8-C9 48° | 1.87 |

**O=C[C@H]1CC[C@H](O)C1**

| conformer | shape | relative energy (kcal/mol) |
| --- | --- | --- |
| 1 | O1-C2-C3-C4 -111°; C5-C6-O7-H16 65° | 0.00 |
| 2 | O1-C2-C3-C4 -113°; C5-C6-O7-H16 -175° | 0.05 |
| 3 | O1-C2-C3-C4 125°; C5-C6-O7-H16 63° | 0.86 |
| 4 | O1-C2-C3-C4 -118°; C5-C6-O7-H16 175° | 1.28 |
| 5 | O1-C2-C3-C4 -112°; C5-C6-O7-H16 -64° | 1.56 |

**COc1ccc(C/C=C/SC)cc1**

| conformer | shape | relative energy (kcal/mol) |
| --- | --- | --- |
| 1 | C1-O2-C3-C4 179°; C5-C6-C7-C8 -83°; C6-C7-C8-C9 -5°; C8-C9-S10-C11 -145° | 0.00 |
| 2 | C1-O2-C3-C4 180°; C5-C6-C7-C8 -58°; C6-C7-C8-C9 123°; C8-C9-S10-C11 143° | 0.32 |
| 3 | C1-O2-C3-C4 -179°; C5-C6-C7-C8 -56°; C6-C7-C8-C9 123°; C8-C9-S10-C11 142° | 0.33 |
| 4 | C1-O2-C3-C4 0°; C5-C6-C7-C8 -114°; C6-C7-C8-C9 -120°; C8-C9-S10-C11 -139° | 0.36 |